**Geometry (computed, isolated molecules, Å, at the energy minimum)**

23
C11H10O2
C -3.1894 -2.3426 1.0261
C -1.9872 -2.0782 0.3797
H 5.0577 2.5519 -3.0470
H -0.9419 0.5677 2.2296
C 4.0887 2.5496 -2.5714
C 1.7061 0.2971 -0.9046
H -3.0845 0.0921 3.3768
C 3.5581 1.4289 -2.0668
H 2.2022 -0.6629 -0.9287
H 3.5557 3.4891 -2.5145
H -3.8101 -3.1585 0.6852
C -1.1957 -1.0319 0.8249
C -3.5883 -1.5611 2.1041
C 0.3760 0.3620 -0.2746
H -1.6534 -2.6728 -0.4581
H 4.1019 0.4940 -2.1296
C -1.5726 -0.2441 1.9028
H 1.7042 2.3312 -1.3629
O -0.3174 1.3389 -0.1806
O 0.0326 -0.8716 0.1916
C -2.7785 -0.5165 2.5380
C 2.2597 1.4020 -1.4246
H -4.5238 -1.7643 2.6047

Structure: C=C/C=C/C(=O)Oc1ccccc1

17
C6H8O2S
C -2.6117 2.3918 1.4390
H -3.6641 2.5798 1.5885
C -0.3177 0.1705 -0.3893
H 1.7335 -2.6634 0.2400
O 2.0109 0.5836 0.0054
C 1.1240 -0.0301 -0.5363
H -0.0587 1.7661 0.9393
H 2.8878 -3.1825 -1.0202
S 1.5895 -1.3573 -1.7490
C -0.7788 1.1440 0.4175
H -0.9690 -0.4912 -0.9435
H -1.9093 3.0243 1.9649
O 0.3594 -2.0938 -2.1292
C -2.1836 1.4126 0.6311
H -2.8948 0.7852 0.1080
C 2.4539 -2.3306 -0.5042
H 3.2288 -1.7090 -0.0619

Structure: C=C/C=C/C(=O)[S@@](C)=O

15
C5H8OSi
H 0.3225 -0.8130 0.2020
C 1.9401 0.2483 -0.7642
O -2.4981 1.8919 0.0800
C 0.5845 0.1315 -0.2662
H -0.1043 2.0593 -0.8224
C -1.7025 0.9647 0.1692
H -1.9750 -1.8428 0.2664
H 3.8426 -0.6297 -1.0424
Si -2.3047 -0.6354 1.0509
C -0.3370 1.1072 -0.3575
H 2.5808 -1.6797 -0.1932
H 2.2123 1.1845 -1.2365
H -1.6407 -0.7431 2.3653
C 2.8383 -0.7394 -0.6621
H -3.7587 -0.5043 1.2107

Structure: C=C/C=C/C(=O)[SiH3]

15
C5H8OSi
C 0.1638 -2.0211 2.5634
H -0.3144 -1.5756 3.4263
H -0.6496 2.8616 -2.2563
Si 0.0453 1.6182 -2.6475
H 0.5915 -3.0052 2.6834
C 0.2211 -1.3717 1.3915
H -0.8262 0.3505 2.1413
C 0.1884 0.3863 -1.1819
H -0.8582 1.6919 0.2061
C -0.3789 0.7229 0.1403
H 0.6978 -1.8141 0.5305
H -0.7030 0.9444 -3.7218
H 1.4123 1.9293 -3.0979
O 0.7679 -0.6665 -1.4253
C -0.3578 -0.0507 1.2478

Structure: C=C/C=C\C(=O)[SiH3]

24
C8H14OSi
H 2.6688 2.7089 0.5561
Si 1.5227 0.6631 -0.2297
H -3.1431 -1.0880 -1.0855
H 3.8595 -0.1165 -0.0144
H 1.3661 0.1006 -2.6458
H -4.8117 -1.9979 0.3438
C 1.7047 2.2367 0.7503
H -2.2383 -1.2803 1.8711
H -4.4990 -2.2143 2.1527
H 0.6728 1.6929 -2.3263
O -0.1767 -0.4090 1.5618
H 2.7832 -1.4660 -0.3799
H 0.9223 2.9541 0.5009
C 1.4870 1.0157 -2.0645
C -2.4368 -0.9583 -0.2708
C -0.1188 -0.1456 0.3611
H -1.0474 -0.1591 -1.6082
H 1.6374 2.0206 1.8166
H 2.8316 -0.7971 1.2527
C -1.2334 -0.4243 -0.5742
H 2.4202 1.4854 -2.3799
C -4.1398 -1.8935 1.1863
C 2.8774 -0.5433 0.1936
C -2.9088 -1.3847 1.0322

Structure: C=C/C=C\C(=O)[Si](C)(C)C

22
C11H10O
C -0.0425 -1.3843 3.1105
H -1.7400 0.8332 -0.9312
O 1.4879 -0.7779 0.6719
C 0.3534 0.3431 -1.0608
H -1.1127 -1.3399 4.9332
H -1.0972 1.1953 1.0688
C -0.7045 -0.2226 2.5471
H 0.7191 -1.8712 2.5211
C -0.3618 -1.8356 4.3314
C -0.8678 0.7893 -1.5675
H -1.4770 0.2177 3.1695
C 0.5254 -0.0956 0.3590
C -0.9796 1.1531 -2.9051
H 2.2144 0.5889 -3.8870
C -0.4884 0.3458 1.3441
C 1.4603 0.2650 -1.9089
H 2.3944 -0.0949 -1.5026
C 0.1298 1.0864 -3.7392
H -1.9309 1.4873 -3.2941
C 1.3516 0.6424 -3.2386
H 0.0434 1.3770 -4.7766
H 0.1229 -2.7026 4.7549

Structure: C=C/C=C\C(=O)c1ccccc1